Calculated bonds broken and formed (gas phase, 298.15 K, bond dissociation enthalpies in kcal/mol, ±0.5 kcal/mol)

CC(CN)CCC(F)(F)F + chlorine, ClCl → CC(CN)CCl + FC(F)(F)CCl
Broken: C-C in CC(CN)CCC(F)(F)F 92.8, Cl-Cl in chlorine, ClCl 57.8
Formed: C-Cl in CC(CN)CCl 85.9, C-Cl in FC(F)(F)CCl 82.6
ΔH = 150.6 - 168.5 = -17.9 kcal/mol

C=CCCC(C=C)C(=C)C + hydrogen chloride, Cl → C=CC(Cl)CC(C=C)C(=C)C + hydrogen, [H][H]
Broken: C-H in C=CCCC(C=C)C(=C)C 85.7, Cl-H in hydrogen chloride, Cl 103.0
Formed: C-Cl in C=CC(Cl)CC(C=C)C(=C)C 71.5, H-H in hydrogen, [H][H] 104.1
ΔH = 188.7 - 175.6 = 13.1 kcal/mol